Enthalpies of isomers (calculated, gas phase, 298.15 K):

C11H11N7O3 (±0.9 kcal/mol):

isomer: enthalpy above the lowest of these (kcal/mol)
Cc1[nH]cnc1[C@@H](OC(=O)c1nc[nH]n1)c1conc1N: 0.0
O=C(Nc1ncccn1)N(/C=N\OCO)c1cnccn1: 10.0

C8H10O2 (±0.2 kcal/mol):

CC#C/C=C\[C@@H](C=O)CO: 0.0
CC#C/C=C/[C@@H](C=O)CO: 1.4

C6H12ClNO (±0.19 kcal/mol):

N[C@@H]1CC[C@@H](Cl)C[C@@H]1O: 0.0
N[C@@H]1CC[C@H](Cl)C[C@H]1O: 0.4
N[C@@H]1CC[C@@H](Cl)C[C@H]1O: 0.5
N[C@@H]1CC[C@H](Cl)C[C@@H]1O: 1.7